## Enthalpies of isomers (calculated, isolated molecules, 298.15 K, machine-learned potential, ±0.012 eV)

### C14H23N5O2Si

isomer,ΔH relative to the lowest isomer listed (eV)
C[Si](C)(C)[C@@H]1CCC[C@@H](/N=C(/NCC#N)Oc2ncno2)C1,0.000
C[Si](C)(C)[C@@H]1CCC[C@H](/N=C(/NCC#N)Oc2ncno2)C1,0.049
C[Si](C)(C)[C@@H]1CCC[C@H](/N=C(\NCC#N)Oc2ncno2)C1,0.203

### C12H14

isomer,ΔH relative to the lowest isomer listed (eV)
C1=C[C@@H]2C(=C1)C=C[C@H]2C1CCC1,0.016
C1=C[C@@H]2C(=C1)C=C[C@@H]2C1CCC1,0.000